Conformers (calculated, gas phase, atoms numbered as in the SMILES, hydrogens last, machine-learned potential, ±0.004 eV):

**O=S(=O)(c1nnn[nH]1)N(CO[C@@H]1CCCCN1)c1nnn[nH]1**

conformer,shape,ΔE (eV)
1,O1-S2-C4-N5 -176°; O1-S2-N9-C10 36°; S2-N9-C10-O11 63°; N9-C10-O11-C12 79°; C10-O11-C12-C13 174°; O11 on C12 axial; hydrogen bond N17-H···N19 2.27 Å; hydrogen bond N22-H···O3 2.10 Å,0.000
2,O1-S2-C4-N5 129°; O1-S2-N9-C10 -140°; S2-N9-C10-O11 115°; N9-C10-O11-C12 -97°; C10-O11-C12-C13 -173°; O11 on C12 axial; hydrogen bond N8-H···N19 2.03 Å; hydrogen bond N17-H···O3 2.25 Å; hydrogen bond N22-H···O11 2.15 Å,0.091
3,O1-S2-C4-N5 -27°; O1-S2-N9-C10 161°; S2-N9-C10-O11 81°; N9-C10-O11-C12 124°; C10-O11-C12-C13 -168°; O11 on C12 axial; hydrogen bond N8-H···O11 1.82 Å; hydrogen bond N22-H···O1 2.15 Å,0.103
4,O1-S2-C4-N5 175°; O1-S2-N9-C10 35°; S2-N9-C10-O11 68°; N9-C10-O11-C12 155°; C10-O11-C12-C13 -79°; O11 on C12 axial; hydrogen bond N22-H···O3 2.16 Å,0.199

**CO[C@@H](C=O)/C=C\c1ccc(N)cc1**

conformer,shape,ΔE (eV)
1,C1-O2-C3-C4 169°; O2-C3-C4-O5 -154°; O2-C3-C6-C7 137°; C6-C7-C8-C9 38°; C10-C11-N12-H24 -157°,0.000
2,C1-O2-C3-C4 72°; O2-C3-C4-O5 -140°; O2-C3-C6-C7 140°; C6-C7-C8-C9 -146°; C10-C11-N12-H24 -26°,0.020
3,C1-O2-C3-C4 72°; O2-C3-C4-O5 -138°; O2-C3-C6-C7 141°; C6-C7-C8-C9 34°; C10-C11-N12-H24 -157°,0.023
4,C1-O2-C3-C4 71°; O2-C3-C4-O5 4°; O2-C3-C6-C7 148°; C6-C7-C8-C9 127°; C10-C11-N12-H24 -157°,0.131

**CO/C=N/OC(=O)Cc1ccc(C#N)cc1**

conformer,shape,ΔE (eV)
1,C1-O2-C3-N4 0°; C3-N4-O5-C6 -177°; N4-O5-C6-O7 0°; O5-C6-C8-C9 -98°; C6-C8-C9-C10 110°,0.000
2,C1-O2-C3-N4 1°; C3-N4-O5-C6 167°; N4-O5-C6-O7 0°; O5-C6-C8-C9 89°; C6-C8-C9-C10 68°,0.001
3,C1-O2-C3-N4 0°; C3-N4-O5-C6 164°; N4-O5-C6-O7 -4°; O5-C6-C8-C9 -98°; C6-C8-C9-C10 -62°,0.001
4,C1-O2-C3-N4 0°; C3-N4-O5-C6 -179°; N4-O5-C6-O7 -1°; O5-C6-C8-C9 138°; C6-C8-C9-C10 -114°,0.010
5,C1-O2-C3-N4 -2°; C3-N4-O5-C6 -174°; N4-O5-C6-O7 179°; O5-C6-C8-C9 72°; C6-C8-C9-C10 44°,0.018

**C#CC[C@@](N)(C#N)OC**

conformer,shape,ΔE (eV)
1,C2-C3-C4-N5 57°; C3-C4-N5-H13 176°; C3-C4-O8-C9 -179°,0.000
2,C2-C3-C4-N5 64°; C3-C4-N5-H13 -178°; C3-C4-O8-C9 -58°,0.007
3,C2-C3-C4-N5 -56°; C3-C4-N5-H13 -48°; C3-C4-O8-C9 -174°,0.025
4,C2-C3-C4-N5 -176°; C3-C4-N5-H13 172°; C3-C4-O8-C9 -175°,0.065
5,C2-C3-C4-N5 -60°; C3-C4-N5-H13 57°; C3-C4-O8-C9 -67°,0.086

**COC(=O)CC(O)(O)O**

conformer,shape,ΔE (eV)
1,C1-O2-C3-O4 0°; O2-C3-C5-C6 -143°; C3-C5-C6-O7 -178°; C5-C6-O7-H15 103°; C5-C6-O8-H16 178°; hydrogen bond O9-H···O4 1.91 Å,0.000
2,C1-O2-C3-O4 0°; O2-C3-C5-C6 140°; C3-C5-C6-O7 -180°; C5-C6-O7-H15 -166°; C5-C6-O8-H16 -72°; hydrogen bond O9-H···O4 1.96 Å,0.075
3,C1-O2-C3-O4 -3°; O2-C3-C5-C6 -51°; C3-C5-C6-O7 -172°; C5-C6-O7-H15 -104°; C5-C6-O8-H16 -172°,0.110

**CC(=O)OCO/C=C/C1CC1**

conformer,shape,ΔE (eV)
1,C1-C2-O4-C5 177°; C2-O4-C5-O6 -99°; O4-C5-O6-C7 79°; C5-O6-C7-C8 -166°; C7-C8-C9-C10 94°,0.000
2,C1-C2-O4-C5 -174°; C2-O4-C5-O6 83°; O4-C5-O6-C7 69°; C5-O6-C7-C8 -167°; C7-C8-C9-C10 27°,0.018
3,C1-C2-O4-C5 179°; C2-O4-C5-O6 -176°; O4-C5-O6-C7 -76°; C5-O6-C7-C8 8°; C7-C8-C9-C10 99°,0.028
4,C1-C2-O4-C5 -179°; C2-O4-C5-O6 179°; O4-C5-O6-C7 77°; C5-O6-C7-C8 -9°; C7-C8-C9-C10 101°,0.029
5,C1-C2-O4-C5 -176°; C2-O4-C5-O6 96°; O4-C5-O6-C7 -79°; C5-O6-C7-C8 153°; C7-C8-C9-C10 40°,0.056